Reaction enthalpies from bond strengths, calculated (isolated molecules, 298.15 K, bond dissociation enthalpies in kJ/mol, ±3 kJ/mol):

COC(=O)c1c[nH]c2cc(N)ccc12 + OO -> Nc1ccc2c(O)c[nH]c2c1 + COC(=O)O; broken C-C in COC(=O)c1c[nH]c2cc(N)ccc12 491.5, O-O in OO 209.5; formed C-O in Nc1ccc2c(O)c[nH]c2c1 471.4, C-O in COC(=O)O 468.3; ΔH 701.0 - 939.7 = -238.7 kJ/mol